## Conformers, computed (gas phase, atoms numbered as in the SMILES, hydrogens last, ±0.1 kcal/mol)

### C=C[C@H](Br)S/C=C\c1ccncc1

conformer: shape | relative energy (kcal/mol)
- 1: C1-C2-C3-Br4 -116°; C2-C3-S5-C6 -175°; C3-S5-C6-C7 165°; C6-C7-C8-C9 -160° | 0.00
- 2: C1-C2-C3-Br4 -115°; C2-C3-S5-C6 -176°; C3-S5-C6-C7 -169°; C6-C7-C8-C9 -24° | 0.13
- 3: C1-C2-C3-Br4 5°; C2-C3-S5-C6 60°; C3-S5-C6-C7 167°; C6-C7-C8-C9 24° | 0.23
- 4: C1-C2-C3-Br4 -113°; C2-C3-S5-C6 62°; C3-S5-C6-C7 -155°; C6-C7-C8-C9 -25° | 0.36
- 5: C1-C2-C3-Br4 134°; C2-C3-S5-C6 64°; C3-S5-C6-C7 170°; C6-C7-C8-C9 21° | 0.51

### CNc1cc(C#Cc2nsc3cnccc23)ccn1

conformer: shape; relative energy (kcal/mol)
- 1: C1-N2-C3-C4 -14°; 0.00
- 2: C1-N2-C3-C4 16°; 0.06
- 3: C1-N2-C3-C4 -170°; 0.28
- 4: C1-N2-C3-C4 -169°; 0.38
- 5: C1-N2-C3-C4 168°; 0.97